Conformers of CN(C)[C@]1(Cl)N[C@]1(F)C#Cc1cnsc1/C(N)=N/OC(C)(C)C (computed, isolated molecules, atoms numbered as in the SMILES, hydrogens last, ±0.4 kJ/mol)

conformer	shape	relative energy (kJ/mol)
1	C1-N2-C4-Cl5 65°; S14-C15-C16-N17 -177°; C15-C16-N17-H32 -24°; C16-N18-O19-C20 -179°; N18-O19-C20-C21 180°	0.00
2	C1-N2-C4-Cl5 66°; S14-C15-C16-N17 -176°; C15-C16-N17-H32 -169°; C16-N18-O19-C20 -176°; N18-O19-C20-C21 63°	0.09
3	C1-N2-C4-Cl5 -64°; S14-C15-C16-N17 173°; C15-C16-N17-H32 168°; C16-N18-O19-C20 -180°; N18-O19-C20-C21 -180°	9.49
4	C1-N2-C4-Cl5 -64°; S14-C15-C16-N17 -176°; C15-C16-N17-H32 -167°; C16-N18-O19-C20 -179°; N18-O19-C20-C21 180°	9.51
5	C1-N2-C4-Cl5 -64°; S14-C15-C16-N17 -166°; C15-C16-N17-H32 -168°; C16-N18-O19-C20 -177°; N18-O19-C20-C21 179°	9.58